## Calculated reaction enthalpies from bond strengths (isolated molecules, 298.15 K, bond dissociation enthalpies in kcal/mol, from a machine-learned potential, ±0.7 kcal/mol)

CC(=O)NC1(S(N)(=O)=O)Cc2c1nnnc2[Si](C)(C)C + hydrogen chloride, Cl → chloromethane, CCl + C[Si](C)(C)c1nnnc2c1CC2(NC=O)S(N)(=O)=O: ΔH 16.6 kcal/mol
  broken: C-C in CC(=O)NC1(S(N)(=O)=O)Cc2c1nnnc2[Si](C)(C)C 90.2, Cl-H in hydrogen chloride, Cl 103.0
  formed: C-Cl in chloromethane, CCl 83.6, C-H in C[Si](C)(C)c1nnnc2c1CC2(NC=O)S(N)(=O)=O 93.0